Enthalpies of homolysis (calculated, isolated molecules, 298.15 K, ±2 kJ/mol)

CC#CC1C=CC(c2ccncc2)C=C1

bond	radicals formed	enthalpy of homolysis (kJ/mol)
C-C	[CH3] (methyl radical) + [C]#CC1C=CC(c2ccncc2)C=C1	525.6
C-H	CC#CC1C=CC(c2[c]cncc2)C=C1 + [H] (hydrogen atom)	472.9
C-H	CC#CC1[C]=CC(c2ccncc2)C=C1 + [H] (hydrogen atom)	464.1
C-H	CC#CC1C=[C]C(c2ccncc2)C=C1 + [H] (hydrogen atom)	461.7
C-H	CC#CC1C=CC(c2c[c]ncc2)C=C1 + [H] (hydrogen atom)	447.6
C-C	[C]#CC + [CH]1C=CC(c2ccncc2)C=C1	411.7
C-H	[CH2]C#CC1C=CC(c2ccncc2)C=C1 + [H] (hydrogen atom)	380.5
C-C	CC#CC1C=C[CH]C=C1 + [c]1ccncc1	331.0
C-H	CC#CC1C=C[C](c2ccncc2)C=C1 + [H] (hydrogen atom)	297.8
C-H	CC#C[C]1C=CC(c2ccncc2)C=C1 + [H] (hydrogen atom)	283.4

CC(=O)NCSCCl

bond	radicals formed	enthalpy of homolysis (kJ/mol)
N-H	CC(=O)[N]CSCCl + [H] (hydrogen atom)	451.8
C-H	[CH2]C(=O)NCSCCl + [H] (hydrogen atom)	412.7
C-N	C[C]=O (acetyl radical) + [NH]CSCCl	407.6
C-H	CC(=O)NCS[CH]Cl + [H] (hydrogen atom)	389.4
C-H	CC(=O)N[CH]SCCl + [H] (hydrogen atom)	380.8
C-N	CC([NH])=O + [CH2]SCCl	378.4
C-C	[CH3] (methyl radical) + O=[C]NCSCCl	377.8
C-Cl	[CH2]SCNC(C)=O + [Cl] (chlorine atom)	320.8
C-S	CC(=O)NC[S] + [CH2]Cl	305.6
C-S	[CH2]NC(C)=O + [S]CCl	292.5

O=CC1CC(O)CCC1C(F)(F)F

bond	radicals formed	enthalpy of homolysis (kJ/mol)
C-F	O=CC1CC(O)CCC1[C](F)F + [F] (fluorine atom)	534.8
O-H	[O]C1CCC(C(F)(F)F)C(C=O)C1 + [H] (hydrogen atom)	451.8
C-H	O=CC1[CH]C(O)CCC1C(F)(F)F + [H] (hydrogen atom)	425.3
C-H	O=CC1CC(O)[CH]CC1C(F)(F)F + [H] (hydrogen atom)	425.2
C-H	O=CC1CC(O)C[CH]C1C(F)(F)F + [H] (hydrogen atom)	421.1
C-H	O=CC1CC(O)CC[C]1C(F)(F)F + [H] (hydrogen atom)	417.2
C-C	O=CC1[CH]CCC(O)C1 + F[C](F)F	411.6
C-O	O=CC1C[CH]CCC1C(F)(F)F + [OH] (hydroxyl radical)	404.8
C-H	O=CC1C[C](O)CCC1C(F)(F)F + [H] (hydrogen atom)	401.6
C-H	O=[C]C1CC(O)CCC1C(F)(F)F + [H] (hydrogen atom)	378.8
C-H	O=C[C]1CC(O)CCC1C(F)(F)F + [H] (hydrogen atom)	375.3
C-C	[CH]=O (formyl radical) + OC1C[CH]C(C(F)(F)F)CC1	342.8